Electron affinities of radicals, calculated (isolated molecules, 298.15 K, from a machine-learned potential, ±0.7 kcal/mol)

| radical | anion | electron affinity (kcal/mol) |
| --- | --- | --- |
| [CH2]C(=O)c1cccc(CCCc2ccccc2)c1 | [CH2-]C(=O)c1cccc(CCCc2ccccc2)c1 | 49.0 |